## Computed isomers of C4H6O4 (isolated molecules, 298.15 K, from a machine-learned potential, ±0.8 kJ/mol)

isomer                   enthalpy above the lowest of these (kJ/mol)
O=C1O[C@@H](O)C[C@@H]1O  0
O=C1O[C@@H](O)C[C@H]1O   5